**Enthalpies of isomers, calculated (isolated molecules, 298.15 K, from a machine-learned potential, ±0.011 eV)**

**C7H9N7O**

isomer	ΔH relative to the lowest isomer listed (eV)
c1cnc(/N=N/[C@@]23NC[C@H]2CON3)nn1	1.392
c1cnc(/N=N\[C@@]23NC[C@@H]2CON3)nn1	0.117
c1cnc(/N=N/[C@@]23NC[C@@H]2CON3)nn1	0.000

**C14H15NO2**

isomer	ΔH relative to the lowest isomer listed (eV)
C=C[C@@H]1C=CCC[C@@H]1c1ccc([N+](=O)[O-])cc1	0.032
C=C[C@@H]1C=CCC[C@H]1c1ccc([N+](=O)[O-])cc1	0.000

**C6H8O2**

isomer	ΔH relative to the lowest isomer listed (eV)
C=C/C=C(/O)CC=O	0.062
C=C/C=C(\O)CC=O	0.000

**C12H13N3O2**

isomer	ΔH relative to the lowest isomer listed (eV)
CN(/C=C\c1ccc([N+](=O)[O-])cc1)CCC#N	0.180
CN(/C=C/c1ccc([N+](=O)[O-])cc1)CCC#N	0.000

**C10H16O2**

isomer	ΔH relative to the lowest isomer listed (eV)
C=C[C@@H]1C[C@H](C(C)(C)C)C(=O)O1	0.002
C=C[C@@H]1C[C@@H](C(C)(C)C)C(=O)O1	0.000

**C14H18N2O4**

isomer	ΔH relative to the lowest isomer listed (eV)
C[C@@H]1CC[C@@](CO)(C(=O)Nc2ccncc2C(=O)O)C1	0.005
C[C@@H]1CC[C@](CO)(C(=O)Nc2ccncc2C(=O)O)C1	0.000